Calculated reaction thermochemistry (gas phase, 298.15 K, ±3 kJ/mol):

reaction: heat of reaction (kJ/mol)
NC(Cc1ccccc1)CC1CC1 + chlorine, ClCl → NC(Cc1ccccc1Cl)CC1CC1 + hydrogen chloride, Cl: -127
NC(Cc1ccccc1)CC1CC1 + methane, C → CC(N)CC1CC1 + toluene, Cc1ccccc1: 15
NC(Cc1ccccc1)CC1CC1 + chlorine, ClCl → NC(Cc1ccccc1)CC1CC1Cl + hydrogen chloride, Cl: -118
NC(Cc1ccccc1)CC1CC1 + nitric acid, O[N+](=O)[O-] → NC(Cc1ccccc1[N+](=O)[O-])CC1CC1 + water, O: -118